Electron affinities of radicals, computed (gas phase, 298.15 K, machine-learned potential, ±2 kJ/mol)

radical: anion; electron affinity (kJ/mol)
CN(Cc1ccccc1)C(=O)[CH]S: CN(Cc1ccccc1)C(=O)[CH-]S; 157
[O]c1cccc(C=CCF)c1: [O-]c1cccc(C=CCF)c1; 244
CN(Cc1ccccc1)C(=O)C[S]: CN(Cc1ccccc1)C(=O)C[S-]; 249